# Isomers of C6H5NO2S, computed (isolated molecules, 298.15 K, ±0.5 kcal/mol)

isomer,relative enthalpy (kcal/mol)
O=C(O)c1ccc(S)nc1,0.0
O=C(O)c1ccncc1S,4.8
NC(=O)c1ccc(C=O)s1,8.1
C=Cc1csc(C(=O)O)n1,13.4
O=[N+]([O-])c1ccc(S)cc1,73.9
O=[N+]([O-])c1ccccc1S,77.2
O=[N+]([O-])/C=C/c1cccs1,89.4
C=Cc1ccc([N+](=O)[O-])s1,93.2